Heats of reaction (calculated, isolated molecules, 298.15 K, ±0.8 kcal/mol):

| reaction | type | heat of reaction (kcal/mol) | Gibbs energy of reaction (kcal/mol) | log10 K |
| --- | --- | --- | --- | --- |
| N#Cc1ccc2cccc([N+](=O)[O-])c2c1 + chlorine (ClCl) ⇌ N#Cc1ccc2ccc(Cl)c([N+](=O)[O-])c2c1 + hydrogen chloride (Cl) | chlorination of the aromatic ring | -24.6 | -24.3 | 17.8 |
| N#Cc1ccc2cccc([N+](=O)[O-])c2c1 + 3 hydrogen ([H][H]) ⇌ N#Cc1ccc2cccc(N)c2c1 + 2 water (O) | reduction of the nitro group with hydrogen | -114.5 | -111.3 | 81.6 |
| N#Cc1ccc2cccc([N+](=O)[O-])c2c1 + nitric acid (O[N+](=O)[O-]) ⇌ N#Cc1cc([N+](=O)[O-])c2cccc([N+](=O)[O-])c2c1 + water (O) | nitration of the aromatic ring with nitric acid | -22.7 | -21.3 | 15.6 |
| N#Cc1ccc2cccc([N+](=O)[O-])c2c1 + methane (C) ⇌ hydrogen cyanide (C#N) + Cc1ccc2cccc([N+](=O)[O-])c2c1 | exchange of groups with methane | 6.6 | 5.8 | -4.2 |
| N#Cc1ccc2cccc([N+](=O)[O-])c2c1 + chlorine (ClCl) ⇌ N#Cc1ccc2cc(Cl)cc([N+](=O)[O-])c2c1 + hydrogen chloride (Cl) | chlorination of the aromatic ring | -27.5 | -27.0 | 19.8 |
| N#Cc1ccc2cccc([N+](=O)[O-])c2c1 + nitric acid (O[N+](=O)[O-]) ⇌ N#Cc1ccc2ccc([N+](=O)[O-])c([N+](=O)[O-])c2c1 + water (O) | nitration of the aromatic ring with nitric acid | -20.5 | -18.9 | 13.8 |
| N#Cc1ccc2cccc([N+](=O)[O-])c2c1 + water (O) ⇌ NC(=O)c1ccc2cccc([N+](=O)[O-])c2c1 | addition of water to the C≡N bond | -19.5 | -8.1 | 5.9 |
| N#Cc1ccc2ccccc2c1 + nitric acid (O[N+](=O)[O-]) ⇌ N#Cc1ccc2ccc([N+](=O)[O-])cc2c1 + water (O) | nitration of the aromatic ring with nitric acid | -29.1 | -27.8 | 20.3 |
| N#Cc1ccc2ccccc2c1 + chlorine (ClCl) ⇌ N#Cc1cc(Cl)c2ccccc2c1 + hydrogen chloride (Cl) | chlorination of the aromatic ring | -28.2 | -27.6 | 20.3 |
| N#Cc1ccc2ccccc2c1 + water (O) ⇌ NC(=O)c1ccc2ccccc2c1 | addition of water to the C≡N bond | -17.5 | -6.2 | 4.5 |
| N#Cc1ccc2ccccc2c1 + chlorine (ClCl) ⇌ N#Cc1ccc2ccccc2c1Cl + hydrogen chloride (Cl) | chlorination of the aromatic ring | -27.2 | -26.6 | 19.5 |
| N#Cc1ccc2ccccc2c1 + methane (C) ⇌ hydrogen cyanide (C#N) + Cc1ccc2ccccc2c1 | exchange of groups with methane | 8.8 | 7.9 | -5.8 |
| N#Cc1ccc2ccccc2c1 + nitric acid (O[N+](=O)[O-]) ⇌ N#Cc1ccc2cccc([N+](=O)[O-])c2c1 + water (O) | nitration of the aromatic ring with nitric acid | -25.1 | -23.8 | 17.4 |
| N#Cc1cccc2ccc(-c3ccccc3)cc12 + chlorine (ClCl) ⇌ N#Cc1cccc2ccc(-c3ccc(Cl)cc3)cc12 + hydrogen chloride (Cl) | chlorination of the aromatic ring | -29.3 | -28.6 | 21.0 |
| N#Cc1cccc2ccc(-c3ccccc3)cc12 + water (O) ⇌ NC(=O)c1cccc2ccc(-c3ccccc3)cc12 | addition of water to the C≡N bond | -15.3 | -3.8 | 2.8 |
| N#Cc1cccc2ccc(-c3ccccc3)cc12 + methane (C) ⇌ hydrogen cyanide (C#N) + Cc1cccc2ccc(-c3ccccc3)cc12 | exchange of groups with methane | 9.6 | 9.1 | -6.7 |
| N#Cc1cccc2ccc(-c3ccccc3)cc12 + chlorine (ClCl) ⇌ N#Cc1cccc2ccc(-c3ccccc3Cl)cc12 + hydrogen chloride (Cl) | chlorination of the aromatic ring | -27.8 | -27.0 | 19.8 |
| N#Cc1cccc2ccc(-c3ccccc3)cc12 + nitric acid (O[N+](=O)[O-]) ⇌ N#Cc1cccc2ccc(-c3ccccc3)c([N+](=O)[O-])c12 + water (O) | nitration of the aromatic ring with nitric acid | -17.3 | -16.0 | 11.7 |
| N#Cc1cccc2ccc(-c3ccccc3)cc12 + nitric acid (O[N+](=O)[O-]) ⇌ N#Cc1cccc2ccc(-c3ccccc3[N+](=O)[O-])cc12 + water (O) | nitration of the aromatic ring with nitric acid | -26.0 | -24.3 | 17.8 |
| N#Cc1cccc2ccc(Br)cc12 + nitric acid (O[N+](=O)[O-]) ⇌ N#Cc1cccc2c([N+](=O)[O-])cc(Br)cc12 + water (O) | nitration of the aromatic ring with nitric acid | -24.1 | -22.7 | 16.6 |
| N#Cc1cccc2ccc(Br)cc12 + hydrogen chloride (Cl) ⇌ N#Cc1cccc2ccc(Cl)cc12 + hydrogen bromide (Br) | exchange of bromine for chlorine | 1.0 | 1.0 | -0.7 |
| N#Cc1cccc2ccc(Br)cc12 + chlorine (ClCl) ⇌ N#Cc1cccc2cc(Cl)c(Br)cc12 + hydrogen chloride (Cl) | chlorination of the aromatic ring | -26.6 | -25.9 | 19.0 |
| N#Cc1cccc2ccc(Br)cc12 + chlorine (ClCl) ⇌ N#Cc1c(Cl)ccc2ccc(Br)cc12 + hydrogen chloride (Cl) | chlorination of the aromatic ring | -27.3 | -26.8 | 19.6 |
| N#Cc1cccc2ccc(Br)cc12 + nitric acid (O[N+](=O)[O-]) ⇌ N#Cc1cc([N+](=O)[O-])cc2ccc(Br)cc12 + water (O) | nitration of the aromatic ring with nitric acid | -27.9 | -26.5 | 19.4 |
| N#Cc1cccc2ccc(Br)cc12 + methane (C) ⇌ hydrogen cyanide (C#N) + Cc1cccc2ccc(Br)cc12 | exchange of groups with methane | 8.5 | 8.2 | -6.0 |
| N#Cc1cccc2ccc(Br)cc12 + water (O) ⇌ NC(=O)c1cccc2ccc(Br)cc12 | addition of water to the C≡N bond | -15.7 | -4.3 | 3.2 |